Bond strengths of CP(C)(=O)CC(=O)OCCc1ccccc1, calculated (isolated molecules, 298.15 K, machine-learned potential, ±0.6 kcal/mol)

bond: radicals formed, bond dissociation enthalpy (kcal/mol)
C-C: [CH2]OC(=O)CP(C)(C)=O + [CH2]c1ccccc1 (benzyl radical), 79.7
C-P: C[P](C)=O + [CH2]C(=O)OCCc1ccccc1, 83.4
C-P: [CH3] (methyl radical) + C[P](=O)CC(=O)OCCc1ccccc1, 86.8
C-H: CP(C)(=O)CC(=O)OC[CH]c1ccccc1 + [H] (hydrogen atom), 89.4
C-O: CP(C)(=O)CC([O])=O + [CH2]Cc1ccccc1, 92.6
C-C: [CH2]P(C)(C)=O + O=[C]OCCc1ccccc1, 95.6
C-H: CP(C)(=O)[CH]C(=O)OCCc1ccccc1 + [H] (hydrogen atom), 98.0
C-H: CP(C)(=O)CC(=O)O[CH]Cc1ccccc1 + [H] (hydrogen atom), 98.4
C-O: CP(C)(=O)C[C]=O + [O]CCc1ccccc1, 102.7
C-H: [CH2]P(C)(=O)CC(=O)OCCc1ccccc1 + [H] (hydrogen atom), 102.9
C-C: [CH2]COC(=O)CP(C)(C)=O + [c]1ccccc1 (phenyl radical), 105.4
C-H: CP(C)(=O)CC(=O)OCCc1[c]cccc1 + [H] (hydrogen atom), 112.3
C-H: CP(C)(=O)CC(=O)OCCc1c[c]ccc1 + [H] (hydrogen atom), 112.6
C-H: CP(C)(=O)CC(=O)OCCc1cc[c]cc1 + [H] (hydrogen atom), 113.0